Computed electron affinities of radicals (isolated molecules, 298.15 K, ±1.8 kJ/mol)

radical: anion, electron affinity (kJ/mol)
O=CCC(=O)[CH]O: O=CCC(=O)[CH-]O, 181
O=C[CH]Br: O=C[CH-]Br, 215
O=CCC(=O)[CH]F: O=CCC(=O)[CH-]F, 216
O=C(S)[CH]c1cccs1: O=C(S)[CH-]c1cccs1, 219
O=CC(=O)[CH]F: O=CC(=O)[CH-]F, 237
O=C([SiH3])[CH]c1ccccc1: O=C([SiH3])[CH-]c1ccccc1, 237
O=CC(=O)[CH]Cl: O=CC(=O)[CH-]Cl, 255
O=C[CH]B(O)O: O=C[CH-]B(O)O, 256
[O]CC(=O)CC=O: O=CCC(=O)C[O-], 257
O=C([SiH3])[CH][SiH3]: O=C([SiH3])[CH-][SiH3], 265
O=C(S)[CH]c1ccncc1: O=C(S)[CH-]c1ccncc1, 270
O=C([S])Cc1cccs1: O=C([S-])Cc1cccs1, 293
O=C[CH]C(=O)CF: O=C[CH-]C(=O)CF, 301
O=C([S])Cc1ccncc1: O=C([S-])Cc1ccncc1, 312
O=C[CH]C(=O)CO: O=C[CH-]C(=O)CO, 313
[O]B(O)CC=O: O=CCB([O-])O, 331
O=C[CH]C(=O)Br: O=C[CH-]C(=O)Br, 360
O=C[CH]C(=O)C(=O)O: O=C[CH-]C(=O)C(=O)O, 363